A molecule relaxed and distorted, calculated positions (Å). Atoms in the order of the SMILES, hydrogens last

CP(C)/C(CCCl)=N\O:

Relaxed:
{"atoms": ["C", "P", "C", "C", "C", "C", "Cl", "N", "O", "H", "H", "H", "H", "H", "H", "H", "H", "H", "H", "H"],
 "positions": [[1.01, 1.21, 1.96], [-0.64, 0.83, 1.25], [-0.85, -0.86, 1.95], [-0.17, 0.42, -0.48], [-0.42, -0.95, -1.06], [-0.12, -1.04, -2.54], [-0.44, -2.71, -3.11], [0.28, 1.29, -1.3], [0.46, 2.54, -0.68], [1.74, 0.44, 1.74], [1.36, 2.17, 1.58], [0.9, 1.29, 3.04], [0.02, -1.5, 1.8], [-1.02, -0.75, 3.02], [-1.73, -1.35, 1.53], [0.18, -1.69, -0.52], [-1.46, -1.23, -0.88], [-0.75, -0.38, -3.12], [0.92, -0.83, -2.76], [0.72, 3.1, -1.42]]}

1.31 eV higher:
{"atoms": ["C", "P", "C", "C", "C", "C", "Cl", "N", "O", "H", "H", "H", "H", "H", "H", "H", "H", "H", "H", "H"],
 "positions": [[1.01, 1.21, 1.96], [-0.63, 0.83, 1.25], [-0.88, -0.8, 1.98], [-0.16, 0.33, -0.54], [-0.39, -0.94, -1.07], [-0.17, -0.98, -2.57], [-0.47, -2.71, -3.03], [0.36, 1.34, -1.3], [0.47, 2.6, -0.73], [1.78, 0.46, 1.77], [1.31, 2.19, 1.56], [0.92, 1.26, 3.05], [-0.03, -1.47, 1.8], [-1.01, -0.76, 2.98], [-1.71, -1.35, 1.55], [0.17, -1.72, -0.56], [-1.47, -1.33, -0.88], [-0.74, -0.38, -3.15], [0.84, -0.87, -2.73], [0.69, 3.1, -1.42]]}